Conformers of CC(=O)COC(=O)/C=C\[SiH3] (calculated, gas phase, atoms numbered as in the SMILES, hydrogens last, from a machine-learned potential, ±0.004 eV)

| conformer | shape | relative energy (eV) |
| --- | --- | --- |
| 1 | C1-C2-C4-O5 -173°; C2-C4-O5-C6 73°; C4-O5-C6-O7 6°; O5-C6-C8-C9 -180° | 0.000 |
| 2 | C1-C2-C4-O5 0°; C2-C4-O5-C6 -82°; C4-O5-C6-O7 2°; O5-C6-C8-C9 -179° | 0.011 |
| 3 | C1-C2-C4-O5 -4°; C2-C4-O5-C6 -79°; C4-O5-C6-O7 3°; O5-C6-C8-C9 -178° | 0.011 |
| 4 | C1-C2-C4-O5 -13°; C2-C4-O5-C6 172°; C4-O5-C6-O7 -1°; O5-C6-C8-C9 180° | 0.050 |
| 5 | C1-C2-C4-O5 173°; C2-C4-O5-C6 -72°; C4-O5-C6-O7 -8°; O5-C6-C8-C9 -9° | 0.070 |